Calculated positions (bohr), a relaxed molecule. Atoms in the order of the SMILES, hydrogens last

O=[N+]([O-])/C=C\c1cccc(B(O)O)c1

| atom | x (bohr) | y (bohr) | z (bohr) |
| --- | --- | --- | --- |
| O1 | 1.110 | 8.955 | -2.471 |
| N2 | 0.162 | 6.918 | -1.910 |
| O3 | -0.961 | 6.474 | 0.056 |
| C4 | 0.381 | 4.950 | -3.815 |
| C5 | 0.513 | 2.472 | -3.357 |
| C6 | 0.600 | 1.029 | -0.991 |
| C7 | 1.801 | 1.895 | 1.195 |
| C8 | 1.863 | 0.395 | 3.342 |
| C9 | 0.715 | -1.970 | 3.334 |
| C10 | -0.472 | -2.906 | 1.170 |
| B11 | -1.755 | -5.569 | 1.070 |
| O12 | -2.016 | -7.128 | 3.110 |
| O13 | -2.672 | -6.384 | -1.189 |
| C14 | -0.473 | -1.379 | -0.988 |
| H15 | 0.478 | 5.749 | -5.684 |
| H16 | 0.588 | 1.333 | -5.059 |
| H17 | 2.706 | 3.723 | 1.219 |
| H18 | 2.804 | 1.074 | 5.022 |
| H19 | 0.791 | -3.090 | 5.046 |
| H20 | -1.371 | -6.438 | 4.650 |
| H21 | -3.434 | -8.024 | -1.054 |
| H22 | -1.355 | -2.087 | -2.692 |